Computed conformers (isolated molecules, atoms numbered as in the SMILES, hydrogens last, ±0.004 eV)

C=C[C@H]1CCC[C@H](CN)N1

conformer,shape,relative energy (eV)
1,C1-C2-C3-C4 120°; C6-C7-C8-N9 177°; C7-C8-N9-H24 -75°; C2 on C3 axial; C8 on C7 equatorial,0.000
2,C1-C2-C3-C4 12°; C6-C7-C8-N9 177°; C7-C8-N9-H24 -75°; C2 on C3 axial; C8 on C7 equatorial,0.011
3,C1-C2-C3-C4 -143°; C6-C7-C8-N9 174°; C7-C8-N9-H24 -68°; C2 on C3 axial; C8 on C7 equatorial,0.043
4,C1-C2-C3-C4 -136°; C6-C7-C8-N9 -61°; C7-C8-N9-H24 73°; C2 on C3 axial; C8 on C7 equatorial,0.046
5,C1-C2-C3-C4 120°; C6-C7-C8-N9 64°; C7-C8-N9-H24 54°; C2 on C3 axial; C8 on C7 equatorial,0.068

N#CCC(=O)c1cccc(Br)c1

conformer,shape,relative energy (eV)
1,C2-C3-C4-O5 -119°; C3-C4-C6-C7 3°,0.000
2,C2-C3-C4-O5 119°; C3-C4-C6-C7 175°,0.006
3,C2-C3-C4-O5 0°; C3-C4-C6-C7 179°,0.025
4,C2-C3-C4-O5 0°; C3-C4-C6-C7 1°,0.031

CC[C@H]1CC[C@H](C#N)C1

conformer,shape,relative energy (eV)
1,C1-C2-C3-C4 63°,0.000
2,C1-C2-C3-C4 -65°,0.052
3,C1-C2-C3-C4 -59°,0.058

c1nnc2c(n1)[C@H]1CCCCCC[C@H]1C[C@H](C[C@H]1CCNC1)C2

conformer,shape,relative energy (eV)
1,C15-C16-C17-C18 174°; C16-C17-C18-C19 -176°,0.000
2,C15-C16-C17-C18 60°; C16-C17-C18-C19 57°,0.033
3,C15-C16-C17-C18 58°; C16-C17-C18-C19 60°,0.048
4,C15-C16-C17-C18 173°; C16-C17-C18-C19 -177°,0.074
5,C15-C16-C17-C18 56°; C16-C17-C18-C19 60°,0.092

c1nnc2c(n1)[C@H]1CCCCCC[C@H]1C[C@@H](C[C@H]1CCNC1)C2

conformer,shape,relative energy (eV)
1,C15-C16-C17-C18 -161°; C16-C17-C18-C19 75°,0.000
2,C15-C16-C17-C18 -166°; C16-C17-C18-C19 65°,0.002
3,C15-C16-C17-C18 -167°; C16-C17-C18-C19 61°,0.015
4,C15-C16-C17-C18 -57°; C16-C17-C18-C19 179°,0.028
5,C15-C16-C17-C18 -60°; C16-C17-C18-C19 85°,0.061

c1nnc2c(n1)[C@H]1CCCCCC[C@H]1C[C@@H](C[C@@H]1CCNC1)C2

conformer,shape,relative energy (eV)
1,C15-C16-C17-C18 -171°; C16-C17-C18-C19 176°,0.000
2,C15-C16-C17-C18 -171°; C16-C17-C18-C19 179°,0.022
3,C15-C16-C17-C18 55°; C16-C17-C18-C19 -176°,0.059
4,C15-C16-C17-C18 59°; C16-C17-C18-C19 -166°,0.064
5,C15-C16-C17-C18 -168°; C16-C17-C18-C19 -81°,0.092